## Calculated geometry and vibrations (gas phase, Å, at the energy minimum)

### FC(F)/C=C/C=C/C=C/Br, C7H7BrF2

Harmonic vibrations (cm^-1): 34, 52, 65, 120, 151, 170, 202, 244, 322, 347, 400, 486, 513, 542, 631, 770, 777, 838, 894, 941, 976, 1020, 1076, 1083, 1148, 1169, 1176, 1212, 1254, 1305, 1321, 1330, 1334, 1372, 1428, 1615, 1670, 1707, 3100, 3145, 3150, 3159, 3176, 3181, 3212
Zero-point energy: 322 kJ/mol
Entropy at 298.15 K (vibrations below 60 cm^-1 counted as 60): 445.6 J/(mol K)
Rotational constants (GHz): 6.873, 0.154, 0.154

17
FC(F)/C=C/C=C/C=C/Br
H 1.095 -0.525 2.861
C 1.326 0.403 2.354
F -3.137 -0.786 -2.968
Br 2.780 1.078 4.686
H -0.212 -1.239 0.883
C -0.500 -0.097 -0.941
H -0.256 0.842 -1.426
H 2.351 2.267 2.515
H -1.531 -1.939 -1.150
C 2.083 1.322 2.962
F -1.345 -1.689 -3.818
C -1.776 -0.727 -2.955
H 1.034 1.537 0.526
C 0.795 0.604 1.024
H -1.476 0.242 -3.352
C 0.029 -0.304 0.389
C -1.260 -0.988 -1.590

### FC(F)/C=C/C=C/C=C\Br, C7H7BrF2

Harmonic vibrations (cm^-1): 31, 50, 74, 101, 130, 205, 248, 248, 321, 428, 454, 502, 514, 595, 625, 707, 721, 836, 896, 936, 970, 1020, 1076, 1082, 1102, 1167, 1181, 1213, 1252, 1307, 1324, 1329, 1360, 1372, 1429, 1612, 1672, 1708, 3102, 3147, 3156, 3158, 3174, 3181, 3236
Zero-point energy: 323 kJ/mol
Entropy at 298.15 K (vibrations below 60 cm^-1 counted as 60): 443.4 J/(mol K)
Rotational constants (GHz): 3.107, 0.194, 0.189

17
FC(F)/C=C/C=C/C=C\Br
C 0.822 0.458 -1.102
F -1.674 -0.740 3.958
F -2.341 -2.436 2.764
H -1.184 0.862 -0.600
H -0.422 -1.972 3.019
C -0.277 0.331 -0.333
H 1.727 -0.073 -0.833
H -2.319 -0.106 1.430
Br 3.579 0.649 -2.848
C -1.377 -1.477 2.851
C 0.855 1.281 -2.288
H 0.596 -1.027 1.111
C -0.313 -0.491 0.856
H -0.053 1.811 -2.552
H 1.868 2.091 -3.975
C 1.902 1.461 -3.101
C -1.390 -0.621 1.641